Conformers (computed, gas phase, atoms numbered as in the SMILES, hydrogens last, ±0.1 kcal/mol)

C=C[C@@]1(NC)OCC[C@@H](Cc2ccncc2)[C@H]1C

conformer	shape	relative energy (kcal/mol)
1	C1-C2-C3-N4 -122°; C2-C3-N4-C5 67°; C8-C9-C10-C11 -70°; C9-C10-C11-C12 102°; C2 on C3 equatorial; N4 on C3 axial; C10 on C9 equatorial; C18 on C17 axial	0.00
2	C1-C2-C3-N4 31°; C2-C3-N4-C5 69°; C8-C9-C10-C11 179°; C9-C10-C11-C12 55°; C2 on C3 equatorial; N4 on C3 axial; C10 on C9 equatorial; C18 on C17 axial	0.67
3	C1-C2-C3-N4 36°; C2-C3-N4-C5 55°; C8-C9-C10-C11 -179°; C9-C10-C11-C12 -116°; C2 on C3 equatorial; N4 on C3 axial; C10 on C9 equatorial; C18 on C17 axial	0.96
4	C1-C2-C3-N4 91°; C2-C3-N4-C5 -70°; C8-C9-C10-C11 -179°; C9-C10-C11-C12 65°; C2 on C3 equatorial; N4 on C3 axial; C10 on C9 equatorial; C18 on C17 axial	1.19

C=C[C@@]1(NC)OCC[C@H](Cc2ccncc2)[C@H]1C

conformer	shape	relative energy (kcal/mol)
1	C1-C2-C3-N4 -102°; C2-C3-N4-C5 64°; C8-C9-C10-C11 58°; C9-C10-C11-C12 72°; C2 on C3 axial; N4 on C3 equatorial; C10 on C9 equatorial; C18 on C17 equatorial	0.00
2	C1-C2-C3-N4 -137°; C2-C3-N4-C5 63°; C8-C9-C10-C11 56°; C9-C10-C11-C12 -115°	2.30
3	C1-C2-C3-N4 29°; C2-C3-N4-C5 68°; C8-C9-C10-C11 157°; C9-C10-C11-C12 -50°; C2 on C3 axial; N4 on C3 equatorial; C10 on C9 equatorial; C18 on C17 equatorial	2.79
4	C1-C2-C3-N4 22°; C2-C3-N4-C5 71°; C8-C9-C10-C11 55°; C9-C10-C11-C12 -108°	3.61
5	C1-C2-C3-N4 -117°; C2-C3-N4-C5 177°; C8-C9-C10-C11 -62°; C9-C10-C11-C12 93°	3.86

C=C[C@@]1(NC[C@@]23CCCC[C@H]2CNCN3)C[C@@H]2SCCC[C@@H]2S1

conformer	shape	relative energy (kcal/mol)
1	C1-C2-C3-N4 -125°; C2-C3-N4-C5 69°; C3-N4-C5-C6 171°; N4-C5-C6-C7 63°	0.00
2	C1-C2-C3-N4 129°; C2-C3-N4-C5 -69°; C3-N4-C5-C6 161°; N4-C5-C6-C7 64°	0.57
3	C1-C2-C3-N4 131°; C2-C3-N4-C5 -68°; C3-N4-C5-C6 166°; N4-C5-C6-C7 170°	3.52
4	C1-C2-C3-N4 132°; C2-C3-N4-C5 -56°; C3-N4-C5-C6 179°; N4-C5-C6-C7 61°	5.36
5	C1-C2-C3-N4 137°; C2-C3-N4-C5 -69°; C3-N4-C5-C6 161°; N4-C5-C6-C7 -53°	6.98

C=C[C@@]1(NC[C@@]23CCCC[C@H]2CNCN3)C[C@H]2SCCC[C@@H]2S1

conformer	shape	relative energy (kcal/mol)
1	C1-C2-C3-N4 132°; C2-C3-N4-C5 -66°; C3-N4-C5-C6 -140°; N4-C5-C6-C7 82°; C5 on C6 axial; N15 on C6 equatorial; C12 on C11 equatorial; C5 on C6 axial; C7 on C6 equatorial; C10 on C11 equatorial; C16 on C17 equatorial; S23 on C22 equatorial	0.00
2	C1-C2-C3-N4 134°; C2-C3-N4-C5 -64°; C3-N4-C5-C6 -142°; N4-C5-C6-C7 -177°; hydrogen bond N4-H···N13 2.01 Å	3.06
3	C1-C2-C3-N4 -116°; C2-C3-N4-C5 39°; C3-N4-C5-C6 96°; N4-C5-C6-C7 36°; C5 on C6 axial; N15 on C6 equatorial; C12 on C11 equatorial; C5 on C6 axial; C7 on C6 equatorial; C10 on C11 equatorial; C16 on C17 equatorial; S23 on C22 equatorial	4.44
4	C1-C2-C3-N4 -120°; C2-C3-N4-C5 175°; C3-N4-C5-C6 170°; N4-C5-C6-C7 175°; C5 on C6 axial; N15 on C6 equatorial; C12 on C11 equatorial; C5 on C6 axial; C7 on C6 equatorial; C10 on C11 equatorial; C16 on C17 equatorial; S23 on C22 equatorial	6.10

C=C[C@@]1(NN)CC[C@@H](C)[C@H]1C[C@H](O)OC(=O)c1ccc(SC)cc1

conformer	shape	relative energy (kcal/mol)
1	C1-C2-C3-N4 18°; C2-C3-N4-N5 73°; C3-N4-N5-H29 -83°; C8-C10-C11-C12 -172°; C10-C11-C12-O13 175°; hydrogen bond O13-H···O16 2.16 Å	0.00
2	C1-C2-C3-N4 17°; C2-C3-N4-N5 59°; C3-N4-N5-H29 86°; C8-C10-C11-C12 -86°; C10-C11-C12-O13 178°; hydrogen bond O13-H···O16 2.14 Å	0.32
3	C1-C2-C3-N4 22°; C2-C3-N4-N5 72°; C3-N4-N5-H29 34°; C8-C10-C11-C12 -71°; C10-C11-C12-O13 -64°; hydrogen bond O13-H···O16 2.12 Å	0.39
4	C1-C2-C3-N4 -11°; C2-C3-N4-N5 -62°; C3-N4-N5-H29 -86°; C8-C10-C11-C12 -69°; C10-C11-C12-O13 -67°	2.48
5	C1-C2-C3-N4 -101°; C2-C3-N4-N5 61°; C3-N4-N5-H29 -79°; C8-C10-C11-C12 -91°; C10-C11-C12-O13 -63°	4.08

C=C[C@@]1(NN)CC[C@H](C)[C@@H]1C[C@@H](O)OC(=O)c1ccc(SC)cc1

conformer	shape	relative energy (kcal/mol)
1	C1-C2-C3-N4 16°; C2-C3-N4-N5 65°; C3-N4-N5-H29 -81°; C8-C10-C11-C12 72°; C10-C11-C12-O13 68°; hydrogen bond O13-H···O16 2.12 Å	0.00
2	C1-C2-C3-N4 -119°; C2-C3-N4-N5 -66°; C3-N4-N5-H29 77°; C8-C10-C11-C12 110°; C10-C11-C12-O13 58°	1.85
3	C1-C2-C3-N4 173°; C2-C3-N4-N5 59°; C3-N4-N5-H29 149°; C8-C10-C11-C12 178°; C10-C11-C12-O13 83°; hydrogen bond N4-H···O13 2.19 Å; hydrogen bond O13-H···O16 2.09 Å	1.89
4	C1-C2-C3-N4 -119°; C2-C3-N4-N5 -54°; C3-N4-N5-H29 88°; C8-C10-C11-C12 -71°; C10-C11-C12-O13 68°; hydrogen bond O13-H···O16 2.09 Å	3.08
5	C1-C2-C3-N4 137°; C2-C3-N4-N5 64°; C3-N4-N5-H29 82°; C8-C10-C11-C12 152°; C10-C11-C12-O13 -53°; hydrogen bond O13-H···O16 2.09 Å	4.73